## Geometry, calculated (isolated molecules, Å, at the energy minimum)

22
C11H9FO
C -1.13 0.19 -1.31
C -0.29 2.00 0.05
H -1.68 2.25 -1.55
C 1.33 1.51 1.87
H 2.60 -1.50 2.80
H -0.25 3.05 0.30
F 1.17 -2.48 0.90
C -0.39 -0.73 -0.60
C 1.22 -1.17 1.22
C -2.04 -1.47 -2.71
O -1.95 -0.11 -2.34
C 0.44 -0.28 0.46
C 2.07 0.60 2.58
H -2.74 -1.52 -3.54
H 1.36 2.56 2.12
H -0.41 -1.78 -0.83
C -1.08 1.57 -0.97
H -1.07 -1.86 -3.03
C 2.02 -0.77 2.25
H 2.70 0.93 3.39
H -2.41 -2.08 -1.88
C 0.50 1.09 0.81

Structure: COc1ccc2cccc(F)c2c1

26
C12H12O2
O 1.15 0.56 1.76
C -0.72 -0.79 0.31
O -2.50 -2.41 0.03
H -1.41 -3.09 1.65
C -1.81 -1.17 -1.82
C 0.80 1.45 -2.28
C 1.88 1.84 -0.16
C -1.66 -1.45 -0.44
C 1.73 2.12 -1.54
H -0.59 -0.99 1.36
H 3.12 1.06 2.17
C 1.09 0.90 0.45
C -1.01 -0.23 -2.42
C -2.40 -2.71 1.41
H -2.61 -1.83 2.02
H 2.62 2.38 0.41
C 0.10 0.19 -0.30
H -2.56 -1.72 -2.38
C 2.11 1.24 2.55
C -0.03 0.48 -1.68
H 2.02 0.84 3.55
H 0.68 1.66 -3.34
H 2.36 2.86 -1.99
H 1.92 2.32 2.56
H -1.13 -0.02 -3.47
H -3.15 -3.47 1.61

Structure: COc1ccc2cccc(OC)c2c1

26
C12H12OS
O 2.34 2.21 -0.34
H 1.48 -0.34 -0.75
H 1.81 -3.66 0.48
C -3.27 -0.83 0.16
C 0.12 2.62 0.28
H 3.49 0.51 -0.09
H 1.48 -2.00 1.03
C 3.34 1.32 -0.80
H 4.24 1.91 -0.89
S 0.18 -2.64 -0.91
C -2.90 0.47 0.40
H 3.07 0.90 -1.77
C -1.56 0.88 0.23
C -0.98 -1.41 -0.41
C -1.17 2.22 0.47
C -0.58 -0.05 -0.19
C 1.03 -2.92 0.66
H -2.58 -2.80 -0.41
H -4.30 -1.14 0.28
H 0.44 3.64 0.45
H 0.33 -3.32 1.40
C 1.09 1.69 -0.17
C -2.30 -1.77 -0.24
H -1.91 2.93 0.80
C 0.76 0.38 -0.40
H -3.63 1.20 0.72

Structure: COc1ccc2cccc(SC)c2c1

24
C11H9NO3
H 3.21 -0.68 -0.55
H 2.15 -0.25 -2.75
C -0.57 0.17 -0.77
C 2.16 -0.45 -0.62
N -2.11 0.30 1.80
H 3.07 -0.85 1.85
H -1.88 1.57 -2.74
H -0.65 -0.11 3.85
O -2.84 -0.12 0.90
C 1.30 -0.52 3.00
C 0.20 0.12 -1.90
C 1.40 -0.38 0.58
O -2.51 0.94 2.76
C 2.01 -0.61 1.83
C -1.63 0.66 -3.29
C 0.01 -0.08 0.50
H -1.79 0.82 -4.35
H -1.62 0.39 -0.83
C -0.07 -0.20 2.95
O -0.25 0.35 -3.15
C -0.68 -0.01 1.74
H -2.25 -0.16 -2.94
C 1.58 -0.20 -1.83
H 1.77 -0.70 3.95

Structure: COc1ccc2cccc([N+](=O)[O-])c2c1

22
C11H10O
H -1.05 4.51 0.95
C 0.78 -0.96 -0.71
C -0.24 -0.63 0.21
C 1.49 0.09 -1.35
H -0.81 3.06 1.95
H 0.60 -4.36 -0.55
C -0.53 0.73 0.49
C -0.94 -1.68 0.85
H -1.31 0.95 1.20
C 0.37 -3.32 -0.35
H 1.85 -2.56 -1.69
C 1.07 -2.32 -0.98
C -1.03 3.43 0.95
H -1.19 -3.79 1.07
C 0.17 1.72 -0.15
H -1.72 -1.44 1.56
H 1.72 2.21 -1.55
H -2.01 3.05 0.63
H 2.27 -0.15 -2.06
C 1.19 1.40 -1.08
C -0.65 -3.00 0.58
O -0.02 3.05 0.03

Structure: COc1ccc2ccccc2c1

22
C11H9BrO
C 0.16 -0.58 0.90
H 0.10 0.89 -3.46
H -1.19 1.74 1.25
C -0.20 0.38 -0.11
C 1.22 -1.94 -0.79
H -0.34 -2.14 3.01
C -0.18 1.08 -2.44
C 0.86 -1.71 0.56
Br -2.18 4.02 -0.34
C 0.89 -1.06 -1.77
H -0.30 -0.74 4.10
H 1.19 -1.27 3.27
H -1.14 2.94 -2.87
C 0.18 0.13 -1.45
C 0.10 -1.16 3.18
O -0.24 -0.26 2.15
C -0.91 1.55 0.22
C -1.23 2.44 -0.77
H 1.76 -2.85 -1.03
C -0.87 2.22 -2.11
H 1.13 -2.44 1.31
H 1.17 -1.24 -2.80

Structure: COc1cccc2ccc(Br)cc12